Tautomeric equilibria, computed (isolated molecules, 298.15 K, from a machine-learned potential, ±0.4 kcal/mol)

{"tautomer_a": "C=CCC(=O)C=C[NH+]=[N-]", "tautomer_b": "C=CCC(=O)CC=[N+]=[N-]", "delta_h_a_to_b_kcal_per_mol": -28.6, "delta_g_a_to_b_kcal_per_mol": -29.2}
{"tautomer_a": "C=CCC(O)=CC=[N+]=[N-]", "tautomer_b": "C=CCC(=O)CC=[N+]=[N-]", "delta_h_a_to_b_kcal_per_mol": -4.0, "delta_g_a_to_b_kcal_per_mol": -4.5}
{"tautomer_a": "CC=CC(O)=CC=[N+]=[N-]", "tautomer_b": "C=CCC(=O)CC=[N+]=[N-]", "delta_h_a_to_b_kcal_per_mol": 1.3, "delta_g_a_to_b_kcal_per_mol": 1.3}
{"tautomer_a": "C=CC=C(O)C=C[NH+]=[N-]", "tautomer_b": "C=CCC(=O)CC=[N+]=[N-]", "delta_h_a_to_b_kcal_per_mol": -31.0, "delta_g_a_to_b_kcal_per_mol": -31.5}
{"tautomer_a": "CC=CC(=O)CCC", "tautomer_b": "C=CCC(=O)CCC", "delta_h_a_to_b_kcal_per_mol": 4.2, "delta_g_a_to_b_kcal_per_mol": 4.5}
{"tautomer_a": "C=CC=C(O)CCC", "tautomer_b": "C=CCC(=O)CCC", "delta_h_a_to_b_kcal_per_mol": -6.0, "delta_g_a_to_b_kcal_per_mol": -6.2}
{"tautomer_a": "CC=CC(O)=CCC", "tautomer_b": "C=CCC(=O)CCC", "delta_h_a_to_b_kcal_per_mol": -5.4, "delta_g_a_to_b_kcal_per_mol": -5.4}
{"tautomer_a": "C=CCC(O)=CCC", "tautomer_b": "C=CCC(=O)CCC", "delta_h_a_to_b_kcal_per_mol": -10.2, "delta_g_a_to_b_kcal_per_mol": -10.2}
{"tautomer_a": "C=CC=C(O)CF", "tautomer_b": "C=CCC(=O)CF", "delta_h_a_to_b_kcal_per_mol": -4.5, "delta_g_a_to_b_kcal_per_mol": -5.3}
{"tautomer_a": "CC=CC(O)=CF", "tautomer_b": "C=CCC(=O)CF", "delta_h_a_to_b_kcal_per_mol": -3.6, "delta_g_a_to_b_kcal_per_mol": -4.5}
{"tautomer_a": "C=CCC(O)=CF", "tautomer_b": "C=CCC(=O)CF", "delta_h_a_to_b_kcal_per_mol": -9.1, "delta_g_a_to_b_kcal_per_mol": -9.9}
{"tautomer_a": "CC=CC(=O)CF", "tautomer_b": "C=CCC(=O)CF", "delta_h_a_to_b_kcal_per_mol": 4.1, "delta_g_a_to_b_kcal_per_mol": 4.1}
{"tautomer_a": "CC=CC(O)=C[N+](=O)[O-]", "tautomer_b": "C=CCC(=O)C[N+](=O)[O-]", "delta_h_a_to_b_kcal_per_mol": 6.7, "delta_g_a_to_b_kcal_per_mol": 5.2}
{"tautomer_a": "CC=CC(O)=C=[N+]([O-])O", "tautomer_b": "C=CCC(=O)C[N+](=O)[O-]", "delta_h_a_to_b_kcal_per_mol": -43.8, "delta_g_a_to_b_kcal_per_mol": -43.4}
{"tautomer_a": "C=CC=C(O)C[N+](=O)[O-]", "tautomer_b": "C=CCC(=O)C[N+](=O)[O-]", "delta_h_a_to_b_kcal_per_mol": -2.1, "delta_g_a_to_b_kcal_per_mol": -3.1}
{"tautomer_a": "C=CCC(O)=C=[N+]([O-])O", "tautomer_b": "C=CCC(=O)C[N+](=O)[O-]", "delta_h_a_to_b_kcal_per_mol": -46.9, "delta_g_a_to_b_kcal_per_mol": -46.3}
{"tautomer_a": "C=CCCC(O)=CCO", "tautomer_b": "C=CCCC(=O)CCO", "delta_h_a_to_b_kcal_per_mol": -10.0, "delta_g_a_to_b_kcal_per_mol": -10.2}
{"tautomer_a": "C=CCC=C(O)CCO", "tautomer_b": "C=CCCC(=O)CCO", "delta_h_a_to_b_kcal_per_mol": -11.0, "delta_g_a_to_b_kcal_per_mol": -11.0}
{"tautomer_a": "C=CCCC(O)=CO", "tautomer_b": "C=CCCC(=O)CO", "delta_h_a_to_b_kcal_per_mol": -9.4, "delta_g_a_to_b_kcal_per_mol": -10.1}
{"tautomer_a": "C=CCCC(O)C=O", "tautomer_b": "C=CCCC(=O)CO", "delta_h_a_to_b_kcal_per_mol": -3.7, "delta_g_a_to_b_kcal_per_mol": -3.9}
{"tautomer_a": "C=CCC=C(O)CO", "tautomer_b": "C=CCCC(=O)CO", "delta_h_a_to_b_kcal_per_mol": -11.8, "delta_g_a_to_b_kcal_per_mol": -11.8}
{"tautomer_a": "CC#CCC(O)=CN", "tautomer_b": "CC#CCC(=O)CN", "delta_h_a_to_b_kcal_per_mol": -7.3, "delta_g_a_to_b_kcal_per_mol": -8.0}
{"tautomer_a": "CC#CCC(O)C=N", "tautomer_b": "CC#CCC(=O)CN", "delta_h_a_to_b_kcal_per_mol": -5.6, "delta_g_a_to_b_kcal_per_mol": -6.7}
{"tautomer_a": "CC#CC=C(O)CN", "tautomer_b": "CC#CCC(=O)CN", "delta_h_a_to_b_kcal_per_mol": -3.5, "delta_g_a_to_b_kcal_per_mol": -4.3}
{"tautomer_a": "C=C(O)CBr", "tautomer_b": "CC(=O)CBr", "delta_h_a_to_b_kcal_per_mol": -10.1, "delta_g_a_to_b_kcal_per_mol": -11.1}
{"tautomer_a": "CC(O)=CBr", "tautomer_b": "CC(=O)CBr", "delta_h_a_to_b_kcal_per_mol": -6.6, "delta_g_a_to_b_kcal_per_mol": -7.6}